**Geometry of N[C@@H]1C[C@@]1(OC(=O)[C@@H]1CO[C@H](Cl)C1)OC(F)(F)F, C9H11ClF3NO4, computed (gas phase, Å, at the energy minimum)**

Rotational constants (GHz): 0.793, 0.214, 0.195

29
N[C@@H]1C[C@@]1(OC(=O)[C@@H]1CO[C@H](Cl)C1)OC(F)(F)F C9H11ClF3NO4
N -0.957 1.024 -1.906
C -2.052 0.956 -0.988
C -2.085 2.008 0.110
C -1.716 0.603 0.417
O -0.394 0.360 0.768
C 0.170 -0.738 0.178
O -0.443 -1.521 -0.487
C 1.639 -0.768 0.499
C 2.336 0.520 -0.005
O 3.513 0.073 -0.682
C 3.224 -1.153 -1.240
Cl 2.272 -0.954 -2.784
C 2.390 -1.898 -0.211
O -2.646 -0.226 1.057
C -2.721 -0.143 2.403
F -3.839 -0.737 2.779
F -2.736 1.112 2.849
F -1.704 -0.761 3.004
H -0.797 0.128 -2.348
H -1.132 1.711 -2.624
H -3.017 0.584 -1.316
H -1.274 2.720 0.113
H -3.045 2.356 0.453
H 1.727 -0.844 1.582
H 1.695 1.063 -0.700
H 2.653 1.180 0.796
H 4.148 -1.631 -1.541
H 1.719 -2.628 -0.652
H 3.069 -2.396 0.479